Calculated geometry (gas phase, Å, at the energy minimum):

CP(C)[C@H]1CSCC[C@@H]2NCCC[C@H]12, C11H22NPS:

Rotational constants (GHz): 0.642, 0.543, 0.332

36
C11H22NPS
H 4.017 -1.290 -1.763
H -0.992 -1.400 -1.749
H -3.007 -1.310 2.059
H -0.320 2.342 1.936
H 3.653 -1.150 -0.038
H -0.377 0.994 -1.385
H 2.085 -3.251 -1.880
C -1.434 1.186 0.472
P 1.669 -0.893 -1.506
C 1.558 0.858 0.749
C 0.752 -0.185 -0.021
H 0.585 -1.015 0.674
N -1.930 0.411 1.607
H -1.145 0.089 2.162
H 2.571 0.509 0.943
C -2.040 -1.622 0.143
C -0.600 0.355 -0.526
H -3.653 -0.336 0.748
H -2.328 1.467 -0.098
H -1.647 3.179 1.197
H 1.113 1.034 1.726
H -2.360 -0.334 -1.542
S 1.790 2.446 -0.079
H 0.268 4.216 0.278
C 0.116 3.176 -0.004
H 1.850 -2.948 -0.149
C 1.497 -2.694 -1.150
H 3.754 0.304 -1.064
C -1.511 -0.780 -1.016
H -0.313 3.162 -1.006
H -1.222 -2.167 0.621
C 3.436 -0.737 -1.024
C -2.729 -0.734 1.177
H 0.459 -3.009 -1.247
H -2.742 -2.372 -0.227
C -0.822 2.498 0.981

CP(C)[C@H]1CSCN[C@@H](F)C1, C7H15FNPS:

Rotational constants (GHz): 1.102, 0.587, 0.419

26
C7H15FNPS
H 2.665 -2.272 -0.329
P 0.772 -1.654 1.096
H 0.848 0.535 0.034
H 1.555 0.270 2.415
H -0.551 -1.603 -1.635
C 2.543 -1.730 0.606
C 0.982 -0.637 2.614
C -1.593 1.545 0.144
C -1.360 1.312 -2.287
H 0.017 -0.366 3.038
N -1.155 2.075 -1.079
H 1.183 -1.332 -1.701
C -1.254 0.078 0.335
H -1.462 -0.155 1.380
H -1.201 2.162 0.951
S 0.112 0.392 -2.809
H 1.512 -1.231 3.359
C 0.175 -0.323 -0.060
H -1.565 1.986 -3.116
H -1.338 3.059 -1.175
H 3.090 -2.276 1.375
H -2.205 0.628 -2.204
C 0.227 -0.850 -1.497
H 2.979 -0.734 0.504
F -3.005 1.629 0.286
H -1.970 -0.509 -0.243

CP(C)[C@H]1N(C(=O)O)C[C@H](N)[C@@]2([N+](=O)[O-])[C@]1(CF)[C@]2(CO)[N+](=O)[O-], C11H18FN4O7P:

Rotational constants (GHz): 0.314, 0.218, 0.200

42
C11H18FN4O7P
H 3.049 -3.366 -0.948
H -2.833 -0.854 -0.599
H 2.105 -1.024 1.675
H -0.464 0.126 -3.969
O 1.443 3.585 0.914
C -1.966 0.083 1.140
C -1.883 -0.845 -0.070
N -0.854 -0.458 -1.009
C 0.103 1.712 0.787
H 2.099 0.593 2.381
C 0.660 0.277 0.768
H -0.866 -3.127 -1.648
C 0.219 -3.095 -1.737
H 1.166 -0.107 -1.275
F 2.983 0.435 0.583
O -2.328 -0.212 -2.728
O 0.188 -0.175 3.615
H 1.182 3.062 -1.181
H -2.979 1.729 1.760
C 0.510 -0.540 -0.524
P 0.984 -2.364 -0.238
N -2.861 1.205 0.900
H 0.491 -2.561 -2.647
H -0.799 3.404 -0.128
O 0.478 2.480 -1.481
H 3.381 -1.849 -0.110
O -0.112 -0.108 -3.104
N 0.942 2.676 1.561
H -1.332 1.882 -0.800
H -3.773 0.865 0.624
C 2.724 -2.333 -0.829
O -1.369 1.337 3.577
C 1.980 0.036 1.462
H -1.671 -1.856 0.290
H -2.296 -0.543 1.977
C -0.465 2.412 -0.437
C -1.191 -0.257 -2.311
O 1.100 2.515 2.759
H 2.812 -1.820 -1.787
C -0.580 0.598 1.550
N -0.551 0.605 3.044
H 0.575 -4.123 -1.807

CP(C)[C@H]1N[C@H]([C@H](N)/C=N/O)C[C@H]1/C=C/c1cnsc1, C13H21N4OPS:

Rotational constants (GHz): 0.373, 0.130, 0.104

41
C13H21N4OPS
O -3.101 1.469 -4.952
C -0.566 1.102 2.578
C -1.910 -0.440 4.149
H -0.765 2.547 5.063
C -0.857 0.796 -0.982
H -0.068 -2.050 -0.304
P 2.101 -1.197 1.006
H 3.840 -1.206 -0.733
C -0.934 -0.644 -1.523
N -1.880 0.896 -4.565
C 1.085 -0.373 -0.298
C -1.211 1.571 4.957
H 4.160 -2.398 0.544
C 3.035 0.265 1.606
H 3.442 0.854 0.782
H -1.833 1.181 -0.692
H 3.857 -0.075 2.234
H -2.057 -1.261 3.462
H -1.849 -1.140 -1.187
H 2.931 -2.729 -0.679
H -0.440 1.442 -1.755
C -2.055 0.060 -3.623
C 3.384 -1.946 -0.074
C -0.901 -0.702 -3.056
H -3.052 -0.126 -3.229
H 2.385 0.894 2.213
N 0.370 -0.185 -3.530
C -1.206 0.762 3.845
H 1.082 -0.888 -3.393
H 0.316 0.050 -4.511
H -1.088 -0.612 1.486
S -2.049 0.807 6.218
H -0.046 2.054 2.551
H 0.640 1.670 0.346
N -2.409 -0.552 5.362
H -2.834 2.078 -5.644
H 1.748 0.084 -1.040
N 0.239 -1.363 -0.981
C 0.119 0.722 0.203
C -0.566 0.341 1.477
H -1.056 -1.755 -3.329